Computed conformers (gas phase, atoms numbered as in the SMILES, hydrogens last, ±0.4 kJ/mol)

CO/C(=N/O)[C@@H]1CC[C@@]1(O[C@@H](C)N(C)C)[C@@H](N)O:

conformer: shape | energy above the lowest (kJ/mol)
1: C1-O2-C3-N4 -3°; C3-N4-O5-H22 172°; O2-C3-C6-C7 22°; C8-C9-O10-C11 46°; C9-O10-C11-C12 142°; hydrogen bond N17-H···O5 2.21 Å | 0.00
2: C1-O2-C3-N4 2°; C3-N4-O5-H22 -178°; O2-C3-C6-C7 -141°; C8-C9-O10-C11 -159°; C9-O10-C11-C12 144°; hydrogen bond O18-H···N13 1.76 Å | 4.63
3: C1-O2-C3-N4 -3°; C3-N4-O5-H22 -173°; O2-C3-C6-C7 16°; C8-C9-O10-C11 52°; C9-O10-C11-C12 142°; hydrogen bond O18-H···O10 2.01 Å | 5.80
4: C1-O2-C3-N4 0°; C3-N4-O5-H22 177°; O2-C3-C6-C7 13°; C8-C9-O10-C11 36°; C9-O10-C11-C12 139° | 14.37
5: C1-O2-C3-N4 3°; C3-N4-O5-H22 -177°; O2-C3-C6-C7 -144°; C8-C9-O10-C11 84°; C9-O10-C11-C12 -179°; hydrogen bond O18-H···N13 1.97 Å | 17.56

CO/C(=N/O)[C@@H]1CC[C@]1(O[C@H](C)N(C)C)[C@H](N)O:

1: C1-O2-C3-N4 -7°; C3-N4-O5-H22 176°; O2-C3-C6-C7 28°; C8-C9-O10-C11 80°; C9-O10-C11-C12 -72°; hydrogen bond O18-H···O10 2.22 Å | 0.00
2: C1-O2-C3-N4 4°; C3-N4-O5-H22 178°; O2-C3-C6-C7 138°; C8-C9-O10-C11 170°; C9-O10-C11-C12 -141° | 1.69
3: C1-O2-C3-N4 10°; C3-N4-O5-H22 -180°; O2-C3-C6-C7 -171°; C8-C9-O10-C11 24°; C9-O10-C11-C12 -169° | 3.34
4: C1-O2-C3-N4 1°; C3-N4-O5-H22 -73°; O2-C3-C6-C7 -9°; C8-C9-O10-C11 36°; C9-O10-C11-C12 -100°; hydrogen bond O5-H···N17 1.85 Å | 3.78
5: C1-O2-C3-N4 -1°; C3-N4-O5-H22 -179°; O2-C3-C6-C7 41°; C8-C9-O10-C11 -60°; C9-O10-C11-C12 -109° | 15.27

CO/C(=N\O)[C@@H]1CC[C@@]1(O[C@@H](C)N(C)C)[C@@H](N)O:

1: C1-O2-C3-N4 166°; C3-N4-O5-H22 0°; O2-C3-C6-C7 -167°; C8-C9-O10-C11 -5°; C9-O10-C11-C12 75° | 0.00
2: C1-O2-C3-N4 29°; C3-N4-O5-H22 174°; O2-C3-C6-C7 -178°; C8-C9-O10-C11 -46°; C9-O10-C11-C12 115°; hydrogen bond O18-H···O10 2.09 Å | 8.47
3: C1-O2-C3-N4 -159°; C3-N4-O5-H22 3°; O2-C3-C6-C7 -164°; C8-C9-O10-C11 -163°; C9-O10-C11-C12 142°; hydrogen bond N17-H···N13 2.00 Å | 10.86
4: C1-O2-C3-N4 86°; C3-N4-O5-H22 12°; O2-C3-C6-C7 -169°; C8-C9-O10-C11 31°; C9-O10-C11-C12 65°; hydrogen bond O18-H···O10 2.00 Å | 15.13
5: C1-O2-C3-N4 54°; C3-N4-O5-H22 178°; O2-C3-C6-C7 178°; C8-C9-O10-C11 62°; C9-O10-C11-C12 140° | 18.62

CO/C(=N\O)NC(=O)c1ncc(Cl)c(Cl)c1OC(F)(F)F:

1: C1-O2-C3-N4 -59°; C3-N4-O5-H25 -179°; O2-C3-N6-C7 -55°; C3-N6-C7-O8 1°; N6-C7-C9-N10 20° | 0.00
2: C1-O2-C3-N4 -51°; C3-N4-O5-H25 -179°; O2-C3-N6-C7 -54°; C3-N6-C7-O8 2°; N6-C7-C9-N10 7° | 1.76
3: C1-O2-C3-N4 -42°; C3-N4-O5-H25 -179°; O2-C3-N6-C7 -37°; C3-N6-C7-O8 175°; N6-C7-C9-N10 -54° | 5.75
4: C1-O2-C3-N4 -41°; C3-N4-O5-H25 -175°; O2-C3-N6-C7 152°; C3-N6-C7-O8 5°; N6-C7-C9-N10 0° | 10.29